Calculated bond dissociation enthalpy by substituent (gas phase, 298.15 K, machine-learned potential, ±0.02 eV)

substituent: molecule, product, bond dissociation enthalpy (eV)
vinyl: C=CCCCCOC(C)=O, [CH2]C=C + [CH2]CCOC(C)=O, 3.249
dimethylamino: CC(=O)OCCCCN(C)C, [CH2]CCOC(C)=O + [CH2]N(C)C, 3.531
formyl: CC(=O)OCCCCC=O, [CH2]CCOC(C)=O + [CH2]C=O, 3.591
mercapto: CC(=O)OCCCCS, [CH2]CCOC(C)=O + [CH2]S, 3.637
cyclopropyl: CC(=O)OCCCCC1CC1, [CH2]CCOC(C)=O + [CH2]C1CC1, 3.754
chloro: CC(=O)OCCCCCl, [CH2]CCOC(C)=O + [CH2]Cl, 3.861
tert-butyl: CC(=O)OCCCCC(C)(C)C, [CH2]CCOC(C)=O + [CH2]C(C)(C)C, 3.864
ethyl: CCCCCCOC(C)=O, [CH2]CC + [CH2]CCOC(C)=O, 3.868
acetoxy: CC(=O)OCCCCOC(C)=O, [CH2]OC(C)=O + [CH2]CCOC(C)=O, 3.896
nitro: CC(=O)OCCCC[N+](=O)[O-], [CH2]CCOC(C)=O + [CH2][N+](=O)[O-], 3.989
fluoro: CC(=O)OCCCCF, [CH2]CCOC(C)=O + [CH2]F, 4.007
methylsulfonyl: CC(=O)OCCCCS(C)(=O)=O, [CH2]CCOC(C)=O + [CH2]S(C)(=O)=O, 4.063